Computed reaction enthalpies from bond strengths (isolated molecules, 298.15 K, bond dissociation enthalpies in kJ/mol, from a machine-learned potential, ±3 kJ/mol)

CCNC(=O)c1cccc([N+](=O)[O-])c1 + OO (hydrogen peroxide) -> O=[N+]([O-])c1cccc(O)c1 + CCNC(=O)O; broken C-C in CCNC(=O)c1cccc([N+](=O)[O-])c1 424.7, O-O in OO (hydrogen peroxide) 209.5; formed C-O in O=[N+]([O-])c1cccc(O)c1 469.2, C-O in CCNC(=O)O 457.1; ΔH 634.2 - 926.3 = -292.1 kJ/mol

CCc1cccc(C(=O)NCC(=O)O)c1 + N (ammonia) -> CCc1cccc(C(=O)NCC(N)=O)c1 + O (water); broken C-O in CCc1cccc(C(=O)NCC(=O)O)c1 464.5, N-H in N (ammonia) 448.6; formed C-N in CCc1cccc(C(=O)NCC(N)=O)c1 426.8, O-H in O (water) 496.4; ΔH 913.1 - 923.2 = -10.1 kJ/mol